Computed bonds broken and formed (isolated molecules, 298.15 K, bond dissociation enthalpies in kcal/mol, ±0.5 kcal/mol):

C#CCCC=C=O + water, O -> O=C=CO + ethylacetylene, C#CCC
Broken: C-C in C#CCCC=C=O 93.0, O-H in water, O 118.6
Formed: C-O in O=C=CO 87.1, C-H in ethylacetylene, C#CCC 102.4
ΔH = 211.6 - 189.5 = 22.1 kcal/mol

C=C(C)C(=C=O)CCC(C)=O + methane, C -> CCCC(C)=O + C=C(C)C=C=O
Broken: C-C in C=C(C)C(=C=O)CCC(C)=O 86.7, C-H in methane, C 104.7
Formed: C-C in CCCC(C)=O 89.5, C-H in C=C(C)C=C=O 97.3
ΔH = 191.4 - 186.8 = 4.6 kcal/mol

C=C(C)CC(=C=O)c1ccc(OC)cc1 + hydrogen chloride, Cl -> COc1ccc(Cl)cc1 + C=C(C)CC=C=O
Broken: C-C in C=C(C)CC(=C=O)c1ccc(OC)cc1 106.1, Cl-H in hydrogen chloride, Cl 103.0
Formed: C-Cl in COc1ccc(Cl)cc1 97.5, C-H in C=C(C)CC=C=O 101.1
ΔH = 209.1 - 198.6 = 10.5 kcal/mol

C=CCCC=C=O + water, O -> C=CCC(O)C=C=O + hydrogen, [H][H]
Broken: C-H in C=CCCC=C=O 89.2, O-H in water, O 118.6
Formed: C-O in C=CCC(O)C=C=O 86.4, H-H in hydrogen, [H][H] 104.1
ΔH = 207.8 - 190.5 = 17.3 kcal/mol